Computed effects of one substituent (isolated molecules, 298.15 K, ±0.5 kcal/mol)

Bond dissociation enthalpy:

substituent	molecule	product	bond dissociation enthalpy (kcal/mol)
tert-butyl	CC(C)(C)c1cccc(S(=O)(=O)NCC2CC2)c1	CC(C)(C)c1[c]c(S(=O)(=O)NCC2CC2)ccc1 + [H]	111.7
methoxycarbonyl	COC(=O)c1cccc(S(=O)(=O)NCC2CC2)c1	COC(=O)c1[c]c(S(=O)(=O)NCC2CC2)ccc1 + [H]	115.0
ethynyl	C#Cc1cccc(S(=O)(=O)NCC2CC2)c1	C#Cc1[c]c(S(=O)(=O)NCC2CC2)ccc1 + [H]	115.3
hydroxy	O=S(=O)(NCC1CC1)c1cccc(O)c1	O=S(=O)(NCC1CC1)c1[c]c(O)ccc1 + [H]	115.7
aminomethyl	NCc1cccc(S(=O)(=O)NCC2CC2)c1	NCc1[c]c(S(=O)(=O)NCC2CC2)ccc1 + [H]	114.0
formyl	O=Cc1cccc(S(=O)(=O)NCC2CC2)c1	O=Cc1[c]c(S(=O)(=O)NCC2CC2)ccc1 + [H]	114.9
cyclopropyl	O=S(=O)(NCC1CC1)c1cccc(C2CC2)c1	O=S(=O)(NCC1CC1)c1[c]c(C2CC2)ccc1 + [H]	113.4
H	O=S(=O)(NCC1CC1)c1ccccc1	O=S(=O)(NCC1CC1)c1[c]cccc1 + [H]	114.3

Hydrogenation of the C=O bond with [H][H]:

substituent	molecule	product	reaction enthalpy (kcal/mol)
ethynyl	C#CCC(C)=O ((2-oxopropyl)acetylene)	C#CCC(C)O	-16.4
dimethoxyphosphoryloxy	COP(=O)(OC)OCC(C)=O	COP(=O)(OC)OCC(C)O	-19.1
phenyl	CC(=O)Cc1ccccc1 ((2-oxopropyl)benzene)	CC(O)Cc1ccccc1	-15.5
methylsulfonyl	CC(=O)CS(C)(=O)=O	CC(O)CS(C)(=O)=O	-16.5
cyanomethyl	CC(=O)CCC#N	CC(O)CCC#N	-14.7
hydroperoxy	CC(=O)COO	CC(O)COO	-15.4
dimethylphosphoryl	CC(=O)CP(C)(C)=O	CC(O)CP(C)(C)=O	-15.8
2-furyl	CC(=O)Cc1ccco1 (2-(2-oxopropyl)furan)	CC(O)Cc1ccco1	-15.9

Proton affinity:

substituent	molecule	product	proton affinity (kcal/mol)
methoxy	CON1CCN(N)CC1	CO[NH+]1CCN(N)CC1	220.0
chloro	NN1CCN(Cl)CC1	NN1CC[NH+](Cl)CC1	211.2
vinyl	C=CN1CCN(N)CC1	C=C[NH+]1CCN(N)CC1	221.6
bromo	NN1CCN(Br)CC1	NN1CC[NH+](Br)CC1	214.3
mercapto	NN1CCN(S)CC1	NN1CC[NH+](S)CC1	214.5
hydroxymethyl	NN1CCN(CO)CC1	NN1CC[NH+](CO)CC1	225.7
methyl	CN1CCN(N)CC1	C[NH+]1CCN(N)CC1	228.7
amino	NN1CCN(N)CC1	NN1CC[NH+](N)CC1	223.3